Effects of one substituent (calculated, gas phase, 298.15 K, from a machine-learned potential, ±2 kJ/mol)

Bond dissociation enthalpy

| substituent | molecule | product | bond dissociation enthalpy (kJ/mol) |
| --- | --- | --- | --- |
| H | CC(=O)Nc1cccc(S)c1 | CC([NH])=O + Sc1c[c]ccc1 | 459.9 |
| ethyl | CCCC(=O)Nc1cccc(S)c1 | CCCC([NH])=O + Sc1c[c]ccc1 | 462.2 |
| hydroxy | O=C(CO)Nc1cccc(S)c1 | [NH]C(=O)CO + Sc1c[c]ccc1 | 465.2 |
| phenyl | O=C(Cc1ccccc1)Nc1cccc(S)c1 | [NH]C(=O)Cc1ccccc1 + Sc1c[c]ccc1 | 468.6 |
| amino | NCC(=O)Nc1cccc(S)c1 | [NH]C(=O)CN + Sc1c[c]ccc1 | 471.9 |
| carboxy | O=C(O)CC(=O)Nc1cccc(S)c1 | [NH]C(=O)CC(=O)O + Sc1c[c]ccc1 | 473.7 |
| acetamido | CC(=O)NCC(=O)Nc1cccc(S)c1 | CC(=O)NCC([NH])=O + Sc1c[c]ccc1 | 473.9 |
| fluoro | O=C(CF)Nc1cccc(S)c1 | [NH]C(=O)CF + Sc1c[c]ccc1 | 479.6 |

Deprotonation enthalpy

| substituent | molecule | product | deprotonation enthalpy (kJ/mol) |
| --- | --- | --- | --- |
| nitro | CC(CCC=O)[N+](=O)[O-] | C[C-](CCC=O)[N+](=O)[O-] | 1467.5 |
| formyl | CC(C=O)CCC=O | C[C-](C=O)CCC=O | 1490.7 |
| acetyl | CC(=O)C(C)CCC=O | CC(=O)[C-](C)CCC=O | 1510.3 |
| carboxy | CC(CCC=O)C(=O)O | C[C-](CCC=O)C(=O)O | 1517.8 |
| methoxycarbonyl | COC(=O)C(C)CCC=O | COC(=O)[C-](C)CCC=O | 1524.7 |
| methylsulfonyl | CC(CCC=O)S(C)(=O)=O | C[C-](CCC=O)S(C)(=O)=O | 1535.9 |
| carbamoyl | CC(CCC=O)C(N)=O | C[C-](CCC=O)C(N)=O | 1549.8 |
| cyano | CC(C#N)CCC=O | C[C-](C#N)CCC=O | 1552.7 |

Proton affinity

| substituent | molecule | product | proton affinity (kJ/mol) |
| --- | --- | --- | --- |
| fluoro | CC(C)c1cccc(C(=O)OCF)c1 | CC(C)c1cccc(C(=[OH+])OCF)c1 | 831.8 |
| ethynyl | C#CCOC(=O)c1cccc(C(C)C)c1 | C#CCOC(=[OH+])c1cccc(C(C)C)c1 | 855.9 |
| H | COC(=O)c1cccc(C(C)C)c1 | COC(=[OH+])c1cccc(C(C)C)c1 | 857.9 |
| methyl | CCOC(=O)c1cccc(C(C)C)c1 | CCOC(=[OH+])c1cccc(C(C)C)c1 | 867.5 |
| ethyl | CCCOC(=O)c1cccc(C(C)C)c1 | CCCOC(=[OH+])c1cccc(C(C)C)c1 | 869.8 |
| cyclopropyl | CC(C)c1cccc(C(=O)OCC2CC2)c1 | CC(C)c1cccc(C(=[OH+])OCC2CC2)c1 | 872.7 |
| acetoxy | CC(=O)OCOC(=O)c1cccc(C(C)C)c1 | CC(=O)OCOC(=[OH+])c1cccc(C(C)C)c1 | 888.6 |
| hydroxymethyl | CC(C)c1cccc(C(=O)OCCO)c1 | CC(C)c1cccc(C(=[OH+])OCCO)c1 | 897.8 |